Bond dissociation enthalpy by substituent, computed (gas phase, 298.15 K, ±3 kJ/mol)

substituent: molecule; product; bond dissociation enthalpy (kJ/mol)
- formyl: NCc1ccc2cccc(C=O)c2c1; NCc1ccc2[c]ccc(C=O)c2c1 + [H]; 473
- ethyl: CCc1cccc2ccc(CN)cc12; CCc1cc[c]c2ccc(CN)cc12 + [H]; 473
- trifluoromethyl: NCc1ccc2cccc(C(F)(F)F)c2c1; NCc1ccc2[c]ccc(C(F)(F)F)c2c1 + [H]; 474
- mercapto: NCc1ccc2cccc(S)c2c1; NCc1ccc2[c]ccc(S)c2c1 + [H]; 474
- amino: NCc1ccc2cccc(N)c2c1; NCc1ccc2[c]ccc(N)c2c1 + [H]; 476